A relaxed molecule: calculated positions (Å); atoms in the order of the SMILES, hydrogens last

C=C/C=C\C=C\C=O

atom x y z
C1 -2.466 -2.000 -1.148
C2 -1.435 -1.284 -0.679
C3 -1.482 0.161 -0.566
C4 -0.498 0.964 -0.106
C5 0.796 0.524 0.359
C6 1.750 1.360 0.811
C7 3.039 0.840 1.264
O8 3.942 1.530 1.687
H9 -3.382 -1.517 -1.462
H10 -2.418 -3.075 -1.224
H11 -0.534 -1.799 -0.371
H12 -2.406 0.627 -0.888
H13 -0.677 2.032 -0.080
H14 1.019 -0.537 0.346
H15 1.602 2.431 0.856
H16 3.150 -0.258 1.199

Bonds of each atom but hydrogen, with their lengths:
C1: C2 1.340, H9 1.082, H10 1.079
C2: C1 1.340, C3 1.450, H11 1.083
C3: C2 1.450, C4 1.351, H12 1.084
C4: C3 1.351, C5 1.444, H13 1.083
C5: C4 1.444, C6 1.347, H14 1.084
C6: C5 1.347, C7 1.462, H15 1.082
C7: C6 1.462, O8 1.213, H16 1.106
O8: C7 1.213

Double bonds: C1=C2, C3=C4, C5=C6, C7=O8

Angles: C1–C2–C3 122°, C2–C3–C4 127°, C3–C4–C5 126°, C4–C5–C6 124°, C5–C6–C7 121°, C6–C7–O8 124°